## Calculated enthalpies of homolysis (isolated molecules, 298.15 K, from a machine-learned potential, ±0.5 kcal/mol)

### CC(=O)OCCCC#N

| bond | radicals formed | enthalpy of homolysis (kcal/mol) |
| --- | --- | --- |
| C-C | [CH2]COC(C)=O + [CH2]C#N | 84.4 |
| C-O | CC([O])=O + [CH2]CCC#N | 89.4 |
| C-C | [CH2]OC(C)=O + [CH2]CC#N | 90.9 |
| C-H | CC(=O)OCC[CH]C#N + hydrogen atom ([H]) | 93.0 |
| C-C | methyl radical ([CH3]) + N#CCCCO[C]=O | 94.8 |
| C-H | CC(=O)O[CH]CCC#N + hydrogen atom ([H]) | 98.6 |
| C-H | [CH2]C(=O)OCCCC#N + hydrogen atom ([H]) | 98.9 |
| C-O | acetyl radical (C[C]=O) + N#CCCC[O] | 99.9 |
| C-H | CC(=O)OC[CH]CC#N + hydrogen atom ([H]) | 101.5 |
| C-C | [CH2]CCOC(C)=O + [C]#N | 121.4 |

### CNC1CCC2CCCC21C

| bond | radicals formed | enthalpy of homolysis (kcal/mol) |
| --- | --- | --- |
| C-N | methyl radical ([CH3]) + CC12CCCC1CCC2[NH] | 81.0 |
| C-N | C[NH] + CC12[CH]CCC1CCC2 | 81.7 |
| C-C | CNC1CCC2CCC[C]21 + methyl radical ([CH3]) | 88.3 |
| C-H | CN[C]1CCC2CCCC12C + hydrogen atom ([H]) | 90.4 |
| C-H | [CH2]NC1CCC2CCCC21C + hydrogen atom ([H]) | 92.4 |
| N-H | C[N]C1CCC2CCCC21C + hydrogen atom ([H]) | 93.8 |
| C-H | CNC1CC[C]2CCCC21C + hydrogen atom ([H]) | 97.4 |
| C-H | CNC1CCC2[CH]CCC21C + hydrogen atom ([H]) | 97.9 |
| C-H | CNC1CCC2CC[CH]C21C + hydrogen atom ([H]) | 98.0 |
| C-H | CNC1C[CH]C2CCCC21C + hydrogen atom ([H]) | 98.1 |
| C-H | CNC1CCC2C[CH]CC21C + hydrogen atom ([H]) | 99.5 |
| C-H | CNC1[CH]CC2CCCC21C + hydrogen atom ([H]) | 99.9 |
| C-H | [CH2]C12CCCC1CCC2NC + hydrogen atom ([H]) | 100.8 |

### CCC1CCN(CO)C(=O)C1

| bond | radicals formed | enthalpy of homolysis (kcal/mol) |
| --- | --- | --- |
| C-C | ethyl radical ([CH2]C) + O=C1C[CH]CCN1CO | 88.2 |
| C-C | methyl radical ([CH3]) + [CH2]C1CCN(CO)C(=O)C1 | 90.0 |
| C-H | CCC1C[CH]N(CO)C(=O)C1 + hydrogen atom ([H]) | 91.4 |
| C-H | CCC1CCN([CH]O)C(=O)C1 + hydrogen atom ([H]) | 92.2 |
| C-O | [CH2]N1CCC(CC)CC1=O + hydroxyl radical ([OH]) | 92.9 |
| C-H | CCC1[CH]C(=O)N(CO)CC1 + hydrogen atom ([H]) | 94.6 |
| C-N | CCC1CC[N]C(=O)C1 + [CH2]O | 95.5 |
| C-H | CC[C]1CCN(CO)C(=O)C1 + hydrogen atom ([H]) | 97.7 |
| C-H | C[CH]C1CCN(CO)C(=O)C1 + hydrogen atom ([H]) | 98.9 |
| C-H | CCC1[CH]CN(CO)C(=O)C1 + hydrogen atom ([H]) | 99.7 |
| C-H | [CH2]CC1CCN(CO)C(=O)C1 + hydrogen atom ([H]) | 101.2 |
| O-H | CCC1CCN(C[O])C(=O)C1 + hydrogen atom ([H]) | 107.3 |

### CC(C)c1c[nH]c(C(F)(F)F)n1

| bond | radicals formed | enthalpy of homolysis (kcal/mol) |
| --- | --- | --- |
| C-C | methyl radical ([CH3]) + C[CH]c1c[nH]c(C(F)(F)F)n1 | 78.7 |
| C-H | C[C](C)c1c[nH]c(C(F)(F)F)n1 + hydrogen atom ([H]) | 87.2 |
| N-H | CC(C)C1=C[N]C(C(F)(F)F)=N1 + hydrogen atom ([H]) | 96.2 |
| C-H | [CH2]C(C)c1c[nH]c(C(F)(F)F)n1 + hydrogen atom ([H]) | 102.6 |
| C-C | isopropyl radical (C[CH]C) + FC(F)(F)c1n[c]c[nH]1 | 108.6 |
| C-C | CC(C)c1c[nH][c]n1 + F[C](F)F | 112.2 |
| C-H | CC(C)c1[c][nH]c(C(F)(F)F)n1 + hydrogen atom ([H]) | 120.9 |
| C-F | CC(C)c1c[nH]c([C](F)F)n1 + fluorine atom ([F]) | 126.9 |